Relaxed molecules: computed positions (bohr); atoms in no particular order

Positions:
C1 4.951 1.521 0.138
C2 2.313 1.393 0.321
C3 6.483 0.565 2.030
H4 8.516 0.660 1.858
F5 5.818 -2.323 8.220
C6 -1.429 1.523 -2.637
C7 1.256 0.339 2.500
C8 7.092 -1.548 6.185
H9 1.536 4.114 -2.633
H10 1.946 -1.408 6.095
C11 -8.990 -1.029 -4.833
F12 8.777 0.176 6.964
C13 -4.985 -1.537 -2.646
C14 5.392 -0.512 4.170
H15 -5.647 -3.381 -2.042
H16 5.797 2.365 -1.520
F17 8.432 -3.531 5.345
C18 2.784 -0.612 4.414
C19 -2.651 -0.814 -1.901
H20 -9.606 -2.895 -4.277
H21 -10.158 1.812 -6.693
O22 -10.768 0.163 -6.239
H23 -2.310 2.593 -4.142
H24 -0.772 0.314 2.726
H25 -6.227 1.802 -4.766
C26 0.771 2.440 -1.734
H27 -1.582 -2.104 -0.732
C28 -6.734 -0.090 -4.166

Bonds of each atom but hydrogen, with their lengths:
C1: C2 2.647, C3 2.615, H16 2.044
C2: C1 2.647, C7 2.641, C26 2.774
C3: C1 2.615, H4 2.042, C14 2.632
F5: C8 2.523
C6: C19 2.738, H23 2.046, C26 2.549
C7: C2 2.641, C18 2.627, H24 2.041
C8: F5 2.523, F12 2.533, C14 2.833, F17 2.536
C11: H20 2.042, O22 2.561, C28 2.533
F12: C8 2.533
C13: H15 2.050, C19 2.554, C28 2.732
C14: C3 2.632, C8 2.833, C18 2.621
F17: C8 2.536
C18: C7 2.627, H10 2.040, C14 2.621
C19: C6 2.738, C13 2.554, H27 2.043
O22: C11 2.561, H21 1.816
C26: C2 2.774, C6 2.549, H9 2.048
C28: C11 2.533, C13 2.732, H25 2.049

Double bonds: C6=C26, C11=C28, C13=C19
Aromatic bonds: C1:C2, C1:C3, C2:C7, C3:C14, C7:C18, C14:C18

C11=C28 E: O22 and C13 on opposite sides
C13=C19 Z: C28 and C6 on the same side
C6=C26 Z: C19 and C2 on the same side

SMILES: O/C=C/C=C\C=C/c1ccc(C(F)(F)F)cc1

Atoms in the order of the SMILES: O22, C11, C28, C13, C19, C6, C26, C2, C7, C18, C14, C8, F17, F5, F12, C3, C1


Positions:
C1 -1.226 -0.957 -0.060
H2 -3.367 3.142 1.380
H3 1.963 3.485 2.390
C4 -0.229 1.725 0.161
O5 -2.173 3.540 0.073
O6 1.119 1.873 2.401
H7 -2.418 -1.357 1.578
H8 2.845 -3.117 -2.549
Si9 1.278 -3.472 -0.276
O10 1.385 2.372 -1.824
H11 0.386 3.243 -3.062
H12 2.891 -3.488 1.991
H13 -2.424 -1.055 -1.735
H14 -0.030 -5.931 -0.469

Bonds of each atom but hydrogen, with their lengths:
C1: C4 2.870, H7 2.065, Si9 3.556, H13 2.062
C4: C1 2.870, O5 2.661, O6 2.619, O10 2.639
O5: H2 1.814, C4 2.661
O6: H3 1.820, C4 2.619
Si9: C1 3.556, H8 2.784, H12 2.782, H14 2.792
O10: C4 2.639, H11 1.814

SMILES: OC(O)(O)C[SiH3]

Atoms in the order of the SMILES: O10, C4, O5, O6, C1, Si9